## Computed conformers (isolated molecules, atoms numbered as in the SMILES, hydrogens last, ±0.1 kcal/mol)

### SC/C=C/Cc1ccccc1

conformer: shape, relative energy (kcal/mol)
- 1: H12-S1-C2-C3 -56°; S1-C2-C3-C4 116°; C3-C4-C5-C6 117°; C4-C5-C6-C7 103°, 0.00
- 2: H12-S1-C2-C3 -56°; S1-C2-C3-C4 116°; C3-C4-C5-C6 -2°; C4-C5-C6-C7 88°, 0.10
- 3: H12-S1-C2-C3 -55°; S1-C2-C3-C4 118°; C3-C4-C5-C6 -121°; C4-C5-C6-C7 78°, 0.26
- 4: H12-S1-C2-C3 62°; S1-C2-C3-C4 113°; C3-C4-C5-C6 -1°; C4-C5-C6-C7 87°, 0.94
- 5: H12-S1-C2-C3 68°; S1-C2-C3-C4 112°; C3-C4-C5-C6 116°; C4-C5-C6-C7 -48°, 0.96

### SC/C=C\Cc1ccccc1

- 1: H12-S1-C2-C3 53°; S1-C2-C3-C4 -110°; C3-C4-C5-C6 101°; C4-C5-C6-C7 82°, 0.00
- 2: H12-S1-C2-C3 -50°; S1-C2-C3-C4 111°; C3-C4-C5-C6 -110°; C4-C5-C6-C7 88°, 0.05
- 3: H12-S1-C2-C3 -60°; S1-C2-C3-C4 107°; C3-C4-C5-C6 -84°; C4-C5-C6-C7 111°, 0.15
- 4: H12-S1-C2-C3 -56°; S1-C2-C3-C4 116°; C3-C4-C5-C6 116°; C4-C5-C6-C7 100°, 0.42

### C=CO[C@@H](C=O)/C=C/C(F)F

- 1: C1-C2-O3-C4 0°; C2-O3-C4-C5 70°; O3-C4-C5-O6 -156°; O3-C4-C7-C8 -5°; C7-C8-C9-F10 125°, 0.00
- 2: C1-C2-O3-C4 1°; C2-O3-C4-C5 69°; O3-C4-C5-O6 -159°; O3-C4-C7-C8 -3°; C7-C8-C9-F10 -5°, 0.02
- 3: C1-C2-O3-C4 7°; C2-O3-C4-C5 156°; O3-C4-C5-O6 -168°; O3-C4-C7-C8 -2°; C7-C8-C9-F10 8°, 0.93
- 4: C1-C2-O3-C4 2°; C2-O3-C4-C5 165°; O3-C4-C5-O6 -175°; O3-C4-C7-C8 154°; C7-C8-C9-F10 124°, 1.61
- 5: C1-C2-O3-C4 -2°; C2-O3-C4-C5 76°; O3-C4-C5-O6 6°; O3-C4-C7-C8 -1°; C7-C8-C9-F10 -5°, 2.41

### C=CO[C@@H](C=O)/C=C\C(F)F

- 1: C1-C2-O3-C4 2°; C2-O3-C4-C5 163°; O3-C4-C5-O6 157°; O3-C4-C7-C8 174°; C7-C8-C9-F10 -146°, 0.00
- 2: C1-C2-O3-C4 1°; C2-O3-C4-C5 70°; O3-C4-C5-O6 -164°; O3-C4-C7-C8 162°; C7-C8-C9-F10 -53°, 0.62
- 3: C1-C2-O3-C4 -2°; C2-O3-C4-C5 -61°; O3-C4-C5-O6 154°; O3-C4-C7-C8 171°; C7-C8-C9-F10 -149°, 1.60
- 4: C1-C2-O3-C4 6°; C2-O3-C4-C5 161°; O3-C4-C5-O6 -158°; O3-C4-C7-C8 -20°; C7-C8-C9-F10 -126°, 1.68

### C#C[C@@H]1[C@@H](CN)CCC[C@@H]1S(N)(=O)=O

- 1: C3-C4-C5-N6 -60°; C4-C5-N6-H20 68°; C9-C10-S11-N12 -51°; C10-S11-N12-H29 137°; C2 on C3 axial; C5 on C4 axial; S11 on C10 equatorial, 0.00
- 2: C3-C4-C5-N6 -58°; C4-C5-N6-H20 -164°; C9-C10-S11-N12 -52°; C10-S11-N12-H29 139°; C2 on C3 axial; C5 on C4 axial; S11 on C10 equatorial, 0.03
- 3: C3-C4-C5-N6 -173°; C4-C5-N6-H20 168°; C9-C10-S11-N12 -50°; C10-S11-N12-H29 137°; C2 on C3 axial; C5 on C4 axial; S11 on C10 equatorial, 0.38
- 4: C3-C4-C5-N6 -170°; C4-C5-N6-H20 69°; C9-C10-S11-N12 -169°; C10-S11-N12-H29 -124°; C2 on C3 axial; C5 on C4 axial; S11 on C10 equatorial, 1.38
- 5: C3-C4-C5-N6 -170°; C4-C5-N6-H20 54°; C9-C10-S11-N12 71°; C10-S11-N12-H29 111°; C2 on C3 axial; C5 on C4 axial; S11 on C10 equatorial, 1.51

### C#C[C@@H]1[C@@H](CN)CCC[C@H]1S(N)(=O)=O

- 1: C3-C4-C5-N6 61°; C4-C5-N6-H20 -159°; C9-C10-S11-N12 -159°; C10-S11-N12-H29 142°; C2 on C3 equatorial; C5 on C4 equatorial; S11 on C10 equatorial, 0.00
- 2: C3-C4-C5-N6 -45°; C4-C5-N6-H20 -61°; C9-C10-S11-N12 168°; C10-S11-N12-H29 147°; C2 on C3 axial; C5 on C4 axial; S11 on C10 axial; hydrogen bond N12-H···N6 2.14 Å, 0.19
- 3: C3-C4-C5-N6 -173°; C4-C5-N6-H20 -170°; C9-C10-S11-N12 -157°; C10-S11-N12-H29 142°; C2 on C3 equatorial; C5 on C4 equatorial; S11 on C10 equatorial, 0.35
- 4: C3-C4-C5-N6 -176°; C4-C5-N6-H20 60°; C9-C10-S11-N12 -158°; C10-S11-N12-H29 -91°; C2 on C3 equatorial; C5 on C4 equatorial; S11 on C10 equatorial, 0.60
- 5: C3-C4-C5-N6 -178°; C4-C5-N6-H20 -79°; C9-C10-S11-N12 86°; C10-S11-N12-H29 -132°; C2 on C3 equatorial; C5 on C4 equatorial; S11 on C10 equatorial, 1.74